Tautomers, computed (isolated molecules, 298.15 K, ±0.8 kcal/mol)

tautomer A	tautomer B	ΔH (A to B) (kcal/mol)	ΔG (A to B) (kcal/mol)	B at equilibrium (%)
CC(Cc1ccc(C#N)cc1)OC(=O)CC(=N)O	CC(Cc1ccc(C#N)cc1)OC(=O)CC(N)=O	-12.9	-13.4	>99
CC(Cc1ccc(C#N)cc1)OC(=O)C=C(N)O	CC(Cc1ccc(C#N)cc1)OC(=O)CC(N)=O	-6.5	-7.3	>99
CC(Cc1ccc(C#N)cc1)OC(O)=CC(=N)O	CC(Cc1ccc(C#N)cc1)OC(=O)CC(N)=O	-25.4	-26.3	>99
CC(Cc1ccc(C#N)cc1)OC(O)=CC(N)=O	CC(Cc1ccc(C#N)cc1)OC(=O)CC(N)=O	-9.6	-9.8	>99
CC(Cc1ccc(C#N)cc1)OC(O)=CCCO	CC(Cc1ccc(C#N)cc1)OC(=O)CCCO	-26.4	-26.5	>99